# Enthalpies of isomers (computed, isolated molecules, 298.15 K)

## C14H19BF3N3O3 (±1.4 kJ/mol)

| isomer | relative enthalpy (kJ/mol) |
| --- | --- |
| OB(O)[C@@H]1NC[C@@H]2[C@H]1[C@@H](OC(F)(F)F)CN2CNc1ccccc1 | 0.0 |
| OB(O)[C@@H]1NC[C@@H]2[C@H]1[C@H](OC(F)(F)F)CN2CNc1ccccc1 | 0.5 |
| OB(O)[C@@H]1NC[C@H]2[C@@H]1[C@@H](OC(F)(F)F)CN2CNc1ccccc1 | 6.1 |

## C4H9NO2Si (±0.8 kJ/mol)

| isomer | relative enthalpy (kJ/mol) |
| --- | --- |
| NC(=O)[C@@H](O)/C=C/[SiH3] | 0.0 |
| NC(=O)[C@@H](O)/C=C\[SiH3] | 5.5 |

## C5H13NO2S (±1.7 kJ/mol)

| isomer | relative enthalpy (kJ/mol) |
| --- | --- |
| CC(C)(C)CS(N)(=O)=O | 0.0 |
| CC(C)(CN)S(C)(=O)=O | 32.8 |
| CC[C@@H](N)CS(C)(=O)=O | 36.3 |
| C[C@@H](CCN)S(C)(=O)=O | 41.6 |
| CCCNCS(C)(=O)=O | 71.4 |
| COC(N)(CSC)OC | 82.3 |

## C6H4N6O (±2 kJ/mol)

| isomer | relative enthalpy (kJ/mol) |
| --- | --- |
| O=C(c1cnncn1)c1nnc[nH]1 | 0.0 |
| c1cc(/N=N/c2conn2)ncn1 | 144.9 |
| c1ccc(/N=N/c2nnno2)nc1 | 179.3 |
| C(=N\c1ccnnc1)/c1nnno1 | 182.9 |